Effects of one substituent, calculated (isolated molecules, 298.15 K, from a machine-learned potential, ±0.6 kcal/mol)

**Bond dissociation enthalpy**

| substituent | molecule | product | bond dissociation enthalpy (kcal/mol) |
| --- | --- | --- | --- |
| methylthio | CSCNC(=O)OCCc1ccccc1 | CSC[N]C(=O)OCCc1ccccc1 + [H] | 107.0 |
| H | CNC(=O)OCCc1ccccc1 | C[N]C(=O)OCCc1ccccc1 + [H] | 107.3 |
| methyl | CCNC(=O)OCCc1ccccc1 | CC[N]C(=O)OCCc1ccccc1 + [H] | 107.4 |
| tert-butyl | CC(C)(C)CNC(=O)OCCc1ccccc1 | CC(C)(C)C[N]C(=O)OCCc1ccccc1 + [H] | 107.5 |
| isopropyl | CC(C)CNC(=O)OCCc1ccccc1 | CC(C)C[N]C(=O)OCCc1ccccc1 + [H] | 107.5 |
| aminomethyl | NCCNC(=O)OCCc1ccccc1 | NCC[N]C(=O)OCCc1ccccc1 + [H] | 107.9 |
| carbamoyl | NC(=O)CNC(=O)OCCc1ccccc1 | NC(=O)C[N]C(=O)OCCc1ccccc1 + [H] | 108.0 |
| hydroxymethyl | O=C(NCCO)OCCc1ccccc1 | O=C([N]CCO)OCCc1ccccc1 + [H] | 108.8 |
| carboxy | O=C(O)CNC(=O)OCCc1ccccc1 | O=C(O)C[N]C(=O)OCCc1ccccc1 + [H] | 109.9 |
| methoxycarbonyl | COC(=O)CNC(=O)OCCc1ccccc1 | COC(=O)C[N]C(=O)OCCc1ccccc1 + [H] | 110.1 |
| nitro | O=C(NC[N+](=O)[O-])OCCc1ccccc1 | O=C([N]C[N+](=O)[O-])OCCc1ccccc1 + [H] | 111.6 |
| acetoxy | CC(=O)OCNC(=O)OCCc1ccccc1 | CC(=O)OC[N]C(=O)OCCc1ccccc1 + [H] | 112.5 |

**Deprotonation enthalpy**

| substituent | molecule | product | deprotonation enthalpy (kcal/mol) |
| --- | --- | --- | --- |
| carboxymethyl | CNC(=O)NCC(=O)O | C[N-]C(=O)NCC(=O)O | 340.1 |
| cyanomethyl | CNC(=O)NCC#N | C[N-]C(=O)NCC#N | 350.2 |
| fluoro | CNC(=O)NF | C[N-]C(=O)NF | 353.6 |
| phenoxy | CNC(=O)NOc1ccccc1 | C[N-]C(=O)NOc1ccccc1 | 353.8 |
| benzyl | CNC(=O)NCc1ccccc1 | C[N-]C(=O)NCc1ccccc1 | 358.1 |
| ethyl | CCNC(=O)NC | CCNC(=O)[N-]C | 362.1 |
| H | CNC(N)=O | C[N-]C(N)=O | 362.5 |

**Hydration of the carbonyl group with O**

| substituent | molecule | product | reaction enthalpy (kcal/mol) |
| --- | --- | --- | --- |
| nitro | O=C(Cc1ccccc1)C[N+](=O)[O-] | O=[N+]([O-])CC(O)(O)Cc1ccccc1 | -10.3 |
| methoxycarbonyl | COC(=O)CC(=O)Cc1ccccc1 | COC(=O)CC(O)(O)Cc1ccccc1 | -9.7 |
| mercapto | O=C(CS)Cc1ccccc1 | OC(O)(CS)Cc1ccccc1 | -9.5 |
| bromo | O=C(CBr)Cc1ccccc1 | OC(O)(CBr)Cc1ccccc1 | -8.5 |
| vinyl | C=CCC(=O)Cc1ccccc1 | C=CCC(O)(O)Cc1ccccc1 | -8.4 |
| dimethylamino | CN(C)CC(=O)Cc1ccccc1 | CN(C)CC(O)(O)Cc1ccccc1 | -8.4 |
| cyano | N#CCC(=O)Cc1ccccc1 | N#CCC(O)(O)Cc1ccccc1 | -8.1 |
| fluoro | O=C(CF)Cc1ccccc1 | OC(O)(CF)Cc1ccccc1 | -8.0 |
| cyclopropyl | O=C(Cc1ccccc1)CC1CC1 | OC(O)(Cc1ccccc1)CC1CC1 | -7.4 |
| 2-furyl | O=C(Cc1ccccc1)Cc1ccco1 | OC(O)(Cc1ccccc1)Cc1ccco1 | -7.1 |
| ethyl | CCCC(=O)Cc1ccccc1 | CCCC(O)(O)Cc1ccccc1 | -5.8 |
| isopropyl | CC(C)CC(=O)Cc1ccccc1 | CC(C)CC(O)(O)Cc1ccccc1 | -4.1 |